# Bond lengths and angles (calculated, isolated molecules, atoms numbered as in the SMILES, hydrogens last)

## NC/C=C/C(=O)CC(N)=O

bond,length (Å)
N1-C2,1.454
C2-C3,1.494
C3=C4,1.338
C4-C5,1.470
C5=O6,1.219
C5-C7,1.519
C7-C8,1.522
C8-N9,1.356
C8=O10,1.215
N1-H11,1.010
N1-H12,1.012
C2-H13,1.093
C2-H14,1.098
C3-H15,1.085
C4-H16,1.081
C7-H17,1.088
C7-H18,1.084
N9-H19,1.005
N9-H20,1.004

angle,value (degrees)
N1-C2-C3,112.6
C2-C3-C4,124.5
C3-C4-C5,123.2
C4-C5-O6,120.9
C4-C5-C7,119.6
O6-C5-C7,119.4
C5-C7-C8,109.7
C7-C8-N9,113.9
C7-C8-O10,122.5
N9-C8-O10,123.7

## NC/C=C/C(=O)Cc1ccc(F)cc1

bond,length (Å)
N1-C2,1.456
C2-C3,1.492
C3=C4,1.335
C4-C5,1.483
C5=O6,1.215
C5-C7,1.518
C7-C8,1.509
C8:C9,1.393
C9:C10,1.392
C10:C11,1.381
C11-F12,1.343
C11:C13,1.384
C13:C14,1.388
C14:C8,1.396
N1-H15,1.012
N1-H16,1.010
C2-H17,1.093
C2-H18,1.098
C3-H19,1.085
C4-H20,1.082
C7-H21,1.091
C7-H22,1.088
C9-H23,1.082
C10-H24,1.080
C13-H25,1.080
C14-H26,1.082

angle,value (degrees)
N1-C2-C3,112.5
C2-C3-C4,125.1
C3-C4-C5,120.9
C4-C5-O6,122.9
C4-C5-C7,115.8
O6-C5-C7,121.3
C5-C7-C8,110.0
C7-C8-C9,121.6
C7-C8-C14,119.6
C9-C8-C14,118.8
C8-C9-C10,121.1
C9-C10-C11,118.4
C10-C11-F12,118.9
C10-C11-C13,122.3

## NCCC(=O)/C=C\Cl

bond,length (Å)
N1-C2,1.461
C2-C3,1.517
C3-C4,1.507
C4=O5,1.219
C4-C6,1.485
C6=C7,1.336
C7-Cl8,1.718
N1-H9,1.012
N1-H10,1.010
C2-H11,1.095
C2-H12,1.089
C3-H13,1.091
C3-H14,1.093
C6-H15,1.083
C7-H16,1.079

angle,value (degrees)
N1-C2-C3,110.2
C2-C3-C4,112.4
C3-C4-O5,121.4
C3-C4-C6,121.4
O5-C4-C6,117.2
C4-C6-C7,131.6
C6-C7-Cl8,127.5

## NCCC(=O)/C=C/F

bond,length (Å)
N1-C2,1.461
C2-C3,1.515
C3-C4,1.509
C4=O5,1.217
C4-C6,1.482
C6=C7,1.329
C7-F8,1.331
N1-H9,1.011
N1-H10,1.012
C2-H11,1.095
C2-H12,1.089
C3-H13,1.094
C3-H14,1.093
C6-H15,1.081
C7-H16,1.080

angle,value (degrees)
N1-C2-C3,110.0
C2-C3-C4,113.2
C3-C4-O5,122.3
C3-C4-C6,115.7
O5-C4-C6,122.0
C4-C6-C7,119.4
C6-C7-F8,121.7

## NCCC(=O)/C=C\[SiH3]

bond,length (Å)
N1-C2,1.460
C2-C3,1.516
C3-C4,1.505
C4=O5,1.221
C4-C6,1.481
C6=C7,1.341
C7-Si8,1.879
N1-H9,1.010
N1-H10,1.012
C2-H11,1.095
C2-H12,1.089
C3-H13,1.095
C3-H14,1.093
C6-H15,1.084
C7-H16,1.085
Si8-H17,1.482
Si8-H18,1.472
Si8-H19,1.472

angle,value (degrees)
N1-C2-C3,109.9
C2-C3-C4,113.5
C3-C4-O5,122.4
C3-C4-C6,117.6
O5-C4-C6,120.0
C4-C6-C7,120.2
C6-C7-Si8,125.0

## Nc1ccc(/C=C/C(=O)C[SiH3])cc1

bond,length (Å)
N1-C2,1.389
C2:C3,1.396
C3:C4,1.386
C4:C5,1.398
C5-C6,1.458
C6=C7,1.344
C7-C8,1.473
C8=O9,1.220
C8-C10,1.508
C10-Si11,1.882
C5:C12,1.401
C12:C13,1.382
C13:C2,1.401
N1-H14,1.006
N1-H15,1.005
C3-H16,1.082
C4-H17,1.083
C6-H18,1.084
C7-H19,1.082
C10-H20,1.090
C10-H21,1.090
Si11-H22,1.476
Si11-H23,1.473
Si11-H24,1.476
C12-H25,1.081
C13-H26,1.082

angle,value (degrees)
N1-C2-C3,120.9
N1-C2-C13,120.4
C3-C2-C13,118.6
C2-C3-C4,120.2
C3-C4-C5,121.7
C4-C5-C6,119.1
C4-C5-C12,117.6
C6-C5-C12,123.3
C5-C6-C7,126.9
C6-C7-C8,124.7
C7-C8-O9,119.6
C7-C8-C10,120.1
O9-C8-C10,120.3
C8-C10-Si11,112.6